## Calculated reaction enthalpies from bond strengths (isolated molecules, 298.15 K, bond dissociation enthalpies in kJ/mol, machine-learned potential, ±3 kJ/mol)

c1ccc(CCSCc2ccncc2)cc1 + OO -> OCSCCc1ccccc1 + Oc1ccncc1
Broken: C-C in c1ccc(CCSCc2ccncc2)cc1 405.9, O-O in OO 209.5
Formed: C-O in OCSCCc1ccccc1 370.6, C-O in Oc1ccncc1 470.1
ΔH = 615.4 - 840.7 = -225.3 kJ/mol